# Bonds broken and formed, computed (isolated molecules, 298.15 K, bond dissociation enthalpies in kJ/mol, machine-learned potential, ±2 kJ/mol)

C=CC=CC#CC + methane, C -> propene, C=CC + C=CC#CC: ΔH 39.6 kJ/mol
  broken: C-C in C=CC=CC#CC 496.9, C-H in methane, C 438.0
  formed: C-C in propene, C=CC 423.0, C-H in C=CC#CC 472.3

CC(=O)OCCC(C)(C)C + water, O -> CC(=O)OCCC(C)(C)O + methane, C: ΔH 14.9 kJ/mol
  broken: C-C in CC(=O)OCCC(C)(C)C 360.8, O-H in water, O 496.4
  formed: C-O in CC(=O)OCCC(C)(C)O 404.3, C-H in methane, C 438.0

FC(F)(F)CN=CCC1CC1 + hydrogen peroxide, OO -> OC(CC1CC1)=NCC(F)(F)F + water, O: ΔH -325.5 kJ/mol
  broken: C-H in FC(F)(F)CN=CCC1CC1 410.6, O-O in hydrogen peroxide, OO 209.5
  formed: C-O in OC(CC1CC1)=NCC(F)(F)F 449.2, H-O in water, O 496.4